# Bond dissociation enthalpies, computed (isolated molecules, 298.15 K, ±2 kJ/mol)

## CN=CCS

bond	radicals formed	bond dissociation enthalpy (kJ/mol)
C-S	[CH2]C=NC + [SH] (sulfanyl radical)	266.7
C-N	[CH3] (methyl radical) + [N]=CCS	315.5
C-C	[CH]=NC + [CH2]S	351.2
C-H	CN=C[CH]S + [H] (hydrogen atom)	354.7
S-H	CN=CC[S] + [H] (hydrogen atom)	366.9
C-H	[CH2]N=CCS + [H] (hydrogen atom)	371.1
C-H	CN=[C]CS + [H] (hydrogen atom)	411.9

## CN=CC[N+](=O)[O-]

bond	radicals formed	bond dissociation enthalpy (kJ/mol)
C-N	[CH2]C=NC + O=[N+][O-]	200.1
C-N	[CH3] (methyl radical) + [N]=CC[N+](=O)[O-]	321.6
C-C	[CH]=NC + [CH2][N+](=O)[O-]	368.5
C-H	[CH2]N=CC[N+](=O)[O-] + [H] (hydrogen atom)	371.3
C-H	CN=C[CH][N+](=O)[O-] + [H] (hydrogen atom)	385.6
C-H	CN=[C]C[N+](=O)[O-] + [H] (hydrogen atom)	412.6

## CN=CC[SiH3]

bond	radicals formed	bond dissociation enthalpy (kJ/mol)
C-N	[CH3] (methyl radical) + [N]=CC[SiH3]	315.0
C-Si	[CH2]C=NC + [SiH3]	319.7
C-H	CN=C[CH][SiH3] + [H] (hydrogen atom)	371.1
C-C	[CH]=NC + [CH2][SiH3]	371.5
C-H	[CH2]N=CC[SiH3] + [H] (hydrogen atom)	372.6
Si-H	CN=CC[SiH2] + [H] (hydrogen atom)	390.0
C-H	CN=[C]C[SiH3] + [H] (hydrogen atom)	405.3

## CN=CCc1ccc(C#N)cc1

bond	radicals formed	bond dissociation enthalpy (kJ/mol)
C-N	[CH3] (methyl radical) + [N]=CCc1ccc(C#N)cc1	314.8
C-C	[CH]=NC + [CH2]c1ccc(C#N)cc1	322.4
C-H	CN=C[CH]c1ccc(C#N)cc1 + [H] (hydrogen atom)	339.4
C-H	[CH2]N=CCc1ccc(C#N)cc1 + [H] (hydrogen atom)	372.7
C-C	[CH2]C=NC + N#Cc1cc[c]cc1	386.1
C-H	CN=[C]Cc1ccc(C#N)cc1 + [H] (hydrogen atom)	407.5
C-H	CN=CCc1[c]cc(C#N)cc1 + [H] (hydrogen atom)	474.1
C-H	CN=CCc1c[c]c(C#N)cc1 + [H] (hydrogen atom)	478.6
C-C	CN=CCc1cc[c]cc1 + [C]#N	561.2

## CN=CCc1ccc(C(F)(F)F)cc1

bond	radicals formed	bond dissociation enthalpy (kJ/mol)
C-N	[CH3] (methyl radical) + [N]=CCc1ccc(C(F)(F)F)cc1	313.8
C-C	[CH]=NC + [CH2]c1ccc(C(F)(F)F)cc1	325.3
C-H	CN=C[CH]c1ccc(C(F)(F)F)cc1 + [H] (hydrogen atom)	341.4
C-H	[CH2]N=CCc1ccc(C(F)(F)F)cc1 + [H] (hydrogen atom)	372.8
C-C	[CH2]C=NC + FC(F)(F)c1cc[c]cc1	385.5
C-H	CN=[C]Cc1ccc(C(F)(F)F)cc1 + [H] (hydrogen atom)	407.9
C-C	CN=CCc1cc[c]cc1 + F[C](F)F	463.9
C-H	CN=CCc1[c]cc(C(F)(F)F)cc1 + [H] (hydrogen atom)	473.9
C-H	CN=CCc1c[c]c(C(F)(F)F)cc1 + [H] (hydrogen atom)	476.8
C-F	CN=CCc1ccc([C](F)F)cc1 + [F] (fluorine atom)	499.5

## CN=CCc1ccc(Cl)cc1

bond	radicals formed	bond dissociation enthalpy (kJ/mol)
C-N	[CH3] (methyl radical) + [N]=CCc1ccc(Cl)cc1	313.0
C-C	[CH]=NC + [CH2]c1ccc(Cl)cc1	324.2
C-H	CN=C[CH]c1ccc(Cl)cc1 + [H] (hydrogen atom)	338.1
C-H	[CH2]N=CCc1ccc(Cl)cc1 + [H] (hydrogen atom)	372.8
C-C	[CH2]C=NC + Clc1cc[c]cc1	386.1
C-Cl	CN=CCc1cc[c]cc1 + [Cl] (chlorine atom)	406.3
C-H	CN=[C]Cc1ccc(Cl)cc1 + [H] (hydrogen atom)	408.5
C-H	CN=CCc1[c]cc(Cl)cc1 + [H] (hydrogen atom)	472.1
C-H	CN=CCc1c[c]c(Cl)cc1 + [H] (hydrogen atom)	478.3